Computed isomers (gas phase, 298.15 K):

C7H8ClNO2S (±0.02 eV)

isomer	ΔH relative to the lowest isomer listed (eV)
NS(=O)(=O)Cc1ccc(Cl)cc1	0.000
Cc1cc(Cl)ccc1S(N)(=O)=O	0.091
O=S(=O)(NCCl)c1ccccc1	0.402

C8H7F3O2 (±0.01 eV)

isomer	ΔH relative to the lowest isomer listed (eV)
CC#C/C(O)=C/C(=O)CC(F)(F)F	0.000
CC#C/C(O)=C\C(=O)CC(F)(F)F	0.390

C12H16N2O3S2 (±0.013 eV)

isomer	ΔH relative to the lowest isomer listed (eV)
O=CC[C@@H]1CCSC[C@@H]1NS(=O)(=O)c1ccccn1	0.000
O=CC[C@@H]1CCSC[C@H]1NS(=O)(=O)c1ccccn1	0.040

C11H10O3 (±0.03 eV)

isomer	ΔH relative to the lowest isomer listed (eV)
C=CCOC(=O)c1cccc(C=O)c1	0.000
C#Cc1cccc(C(=O)OCCO)c1	0.973

C13H14O2 (±0.011 eV)

isomer	ΔH relative to the lowest isomer listed (eV)
COC(=O)/C=C/C=C/Cc1ccccc1	0.000
COC(=O)/C=C/C=C\Cc1ccccc1	0.066
COC(=O)/C=C\C=C\Cc1ccccc1	0.068
COC(=O)/C=C\C=C/Cc1ccccc1	0.151

C9H9N (±0.009 eV)

isomer	ΔH relative to the lowest isomer listed (eV)
C#CC/N=C/C=C/C#CC	0.000
C#CC/N=C/C=C\C#CC	0.002
C#CC/N=C\C=C\C#CC	0.120
C#CC/N=C\C=C/C#CC	0.139

C9H11NO (±0.02 eV)

isomer	ΔH relative to the lowest isomer listed (eV)
CN(C=O)Cc1ccccc1	0.000
CC(=N)OCc1ccccc1	0.290
O=CCNCc1ccccc1	0.723
C=CCOCc1ccncc1	1.458
CC#CCOC(=N)CC#CC	3.613
C#CCCOC(=N)CC#CC	3.658

C7H11ClO3 (±0.02 eV)

isomer	ΔH relative to the lowest isomer listed (eV)
O=C(/C=C(\O)CCO)CCCl	0.000
COC/C(O)=C/C(=O)CCCl	0.517
COCCC(=O)/C=C(\O)CCl	0.568